**Geometry (calculated, gas phase, Å, at the energy minimum)**

53
C20H30N2O
C 0.841 -2.200 -1.387
C 0.731 1.472 1.734
O 0.087 2.522 2.439
H -1.743 -2.031 -2.815
H 3.980 -1.444 -0.103
C -2.328 -1.241 -0.183
H -1.596 3.043 3.418
H 0.516 2.748 -2.701
C 0.100 -1.124 -0.585
H 2.602 1.620 2.745
N -4.657 -1.874 0.091
H -3.761 -1.725 -1.735
H -3.244 -1.345 3.084
H 0.029 -1.514 0.432
C 2.224 -2.486 -0.803
H 2.105 -2.978 0.168
C 3.018 1.005 0.697
C 0.229 2.557 -0.530
H 2.318 2.878 1.569
H 1.952 -0.766 1.149
H -0.596 3.234 -0.314
C -4.521 -1.776 1.413
C 1.201 0.845 -1.856
H -0.777 1.654 -2.204
H -1.298 1.292 3.369
H -2.419 -0.398 -2.703
H 0.951 -1.894 -2.428
H -1.294 -0.843 1.683
H 2.756 -3.187 -1.447
C 0.223 2.013 -1.952
C 0.176 1.288 0.326
C -3.595 -1.619 -0.673
C -1.244 2.225 2.796
C -1.551 -1.011 -2.463
H -0.871 0.989 0.392
H 2.218 1.243 -1.874
C 0.932 0.180 -0.478
H 1.136 0.152 -2.692
C 2.240 -0.222 0.239
H 0.240 -3.112 -1.389
C -2.217 -1.147 1.214
H -5.398 -1.992 2.007
H -0.708 -0.611 -3.013
C -3.318 -1.419 2.008
C 2.220 1.807 1.742
H -1.897 2.135 1.925
H 3.976 0.693 1.116
N -1.280 -0.939 -1.042
H 0.569 0.539 2.296
C 3.037 -1.210 -0.602
H 3.255 1.634 -0.164
H 3.293 -0.765 -1.568
H 1.157 3.105 -0.349

Structure: CO[C@@H]1CC[C@@H]2CCC[C@H](N(C)c3cccnc3)[C@]23CCC[C@H]13

53
C20H30N2O
H -1.291 -4.359 2.585
H 4.014 0.875 -1.862
C -0.511 2.521 1.662
C 0.037 -1.054 -1.816
N -0.333 1.910 -0.711
H 0.997 -2.200 2.327
H -0.915 -2.944 0.088
C 3.246 0.661 -1.119
C 1.957 1.393 -1.475
C -0.814 2.715 0.304
H 2.748 -2.948 0.694
H 0.673 -3.830 1.746
H 1.204 1.286 0.486
H -0.426 3.190 -2.402
H -0.370 1.457 -2.738
C -1.907 4.391 2.216
C -0.762 2.205 -2.060
H -1.911 -0.311 -2.501
H 0.440 -0.518 -2.674
H -1.851 2.175 -2.128
H 3.618 1.036 -0.161
O -1.625 -2.406 1.938
H 3.919 -1.336 -0.662
H -0.832 3.219 3.659
H -2.894 -3.663 2.872
C -1.058 3.366 2.612
H -1.917 -1.990 -2.029
H 0.127 1.715 1.988
H 1.514 -3.188 -0.525
H -1.972 4.006 -0.998
H 0.376 -2.085 -1.927
C -1.508 -1.013 -1.773
H 2.754 -1.263 -1.972
H -0.603 -0.241 1.396
C -2.072 -3.723 2.163
H -2.201 0.432 -0.294
C 1.773 -2.592 0.355
C 0.822 1.041 -0.505
C -1.688 3.787 0.021
C -1.898 -0.611 -0.336
H -2.720 -1.207 0.055
H -2.432 -4.179 1.235
C -0.621 -2.309 0.940
H 1.682 1.145 -2.501
N -2.218 4.596 0.937
C 0.729 -2.784 1.442
H 2.151 -0.604 0.931
C 0.545 -0.495 -0.467
C -0.626 -0.846 0.488
C 1.884 -1.118 -0.005
H 2.110 2.473 -1.442
H -2.350 5.063 2.938
C 3.007 -0.838 -0.996

Structure: CO[C@@H]1CC[C@H]2CCC[C@@H](N(C)c3cccnc3)[C@@]23CCC[C@@H]13

36
C11H19F2NO3
C -0.579 -2.208 -0.921
H 0.910 -2.302 -2.477
O 0.844 1.810 -0.219
H -0.776 -2.741 0.013
C -0.210 0.202 -1.720
O 0.514 -4.190 -1.734
C 1.534 0.621 3.254
C 1.652 1.351 1.928
C -0.073 1.662 -1.283
H 0.732 -0.086 -2.188
H 1.623 2.431 2.097
H 2.625 1.128 1.483
H 0.374 2.209 -2.116
H -0.883 3.479 0.674
H 1.540 -0.763 0.211
H 1.640 -0.453 3.116
H 1.539 -2.682 -0.868
C -1.387 2.340 -0.984
C -1.655 3.215 -0.029
C 0.684 -2.806 -1.529
H 0.168 1.724 4.096
H 0.280 -1.077 1.420
C 0.545 -0.470 0.553
H -0.395 -4.288 -2.044
H -2.632 3.664 0.045
O 0.268 0.797 3.873
H 2.340 0.943 3.920
F -1.731 -0.385 -0.024
H -0.411 1.268 1.338
F -2.331 2.026 -1.897
H -1.002 0.116 -2.461
C 0.565 1.002 0.931
N -1.678 -2.528 -1.825
H -2.564 -2.289 -1.401
C -0.468 -0.726 -0.550
H -1.606 -1.993 -2.682

Structure: C=C(F)[C@@H]1C[C@@](F)([C@@H](N)CO)C[C@@H](CCO)O1

36
C11H19F2NO3
O -1.317 -0.851 -0.455
H -0.572 -1.492 1.351
H 0.646 -1.417 -0.668
H -1.508 -0.546 -4.216
H 1.536 -0.866 1.399
C -1.245 -0.723 0.945
H 1.881 1.611 2.865
H -0.617 -1.998 -2.622
C -3.742 -1.169 0.861
O 4.125 -0.261 1.387
H -1.455 1.406 0.993
H -2.061 0.150 -2.683
C -0.235 -0.979 -2.554
O -0.483 1.148 -3.605
H -1.082 1.734 -4.069
C 0.485 0.729 -0.784
H 1.306 0.180 3.406
H 0.736 -0.955 -3.052
C 3.096 0.378 0.668
F -2.564 -1.011 2.858
H 3.068 -0.080 -0.319
C -2.605 -0.985 1.508
H 1.435 0.890 -1.291
H -3.735 -1.147 -0.215
H 3.301 1.448 0.544
C 1.762 0.202 1.392
C -0.046 -0.669 -1.079
F 0.867 2.322 0.912
H -0.688 0.741 2.437
C -1.180 -0.056 -3.296
H -0.216 1.463 -1.178
C 0.606 0.953 0.713
H 3.928 -0.073 2.314
H -4.658 -1.348 1.400
N 1.974 0.606 2.781
C -0.742 0.663 1.352

Structure: C=C(F)[C@@H]1C[C@@](F)([C@H](N)CO)C[C@H](CCO)O1

33
C14H17ClO
Cl 4.026 -5.717 0.878
O 0.373 1.582 0.321
C 1.437 -3.075 -0.617
C 1.057 0.424 0.444
H -0.727 2.822 2.150
C -1.423 0.597 -2.549
H 0.758 -3.018 -1.458
C 0.711 -0.798 0.016
C 3.189 -3.232 1.528
H 1.991 0.599 0.961
H -3.561 3.770 -0.056
C 3.076 -4.289 0.635
H 2.478 -1.295 2.064
C -0.782 1.469 -1.774
H -3.029 2.910 -1.504
H -1.308 0.605 -3.623
H -2.214 3.767 2.028
C -1.647 2.807 0.181
H -0.118 2.207 -2.210
H 2.116 -5.055 -1.120
H -2.085 -0.148 -2.125
H -3.636 2.011 -0.114
C 1.534 -1.988 0.257
H -0.181 -0.941 -0.576
C -1.717 2.855 1.702
C 2.414 -2.096 1.340
H -1.061 3.659 -0.175
C -3.047 2.880 -0.417
H 3.861 -3.309 2.369
H -1.468 0.666 0.089
C 2.199 -4.222 -0.438
H -2.292 2.008 2.081
C -0.924 1.543 -0.285

Structure: C=C[C@@H](O/C=C/c1ccc(Cl)cc1)C(C)C

16
C6H7NO2
C 0.898 0.558 0.480
H 1.777 1.198 0.536
H 0.422 0.903 -2.933
C -1.396 -1.024 1.409
H -1.433 0.534 2.798
H 0.854 -0.634 -2.152
N -0.494 -2.321 -0.632
O 0.129 0.874 1.624
C -0.889 -1.727 0.283
C -0.923 0.117 1.943
O -0.917 1.388 -0.816
H -2.273 -1.445 1.876
H 1.234 -0.480 0.495
C 0.898 0.453 -2.068
C 0.167 0.860 -0.822
H 1.947 0.746 -2.019

Structure: CC(=O)CO/C=C\C#N